**Calculated conformers (gas phase, atoms numbered as in the SMILES, hydrogens last, machine-learned potential, ±0.4 kJ/mol)**

O=C(O)[C@H]1CC[C@H]2[C@H](Nc3ncns3)NCN[C@H]2CC1:

| conformer | shape | relative energy (kJ/mol) |
| --- | --- | --- |
| 1 | O1-C2-O3-H21 1°; O1-C2-C4-C5 -108°; C7-C8-N9-C10 169°; C8-N9-C10-N11 166°; C6 on C7 axial; N9 on C8 axial; C19 on C18 equatorial; hydrogen bond N17-H···O1 2.19 Å | 0.0 |
| 2 | O1-C2-O3-H21 0°; O1-C2-C4-C5 128°; C7-C8-N9-C10 170°; C8-N9-C10-N11 11°; C6 on C7 axial; N9 on C8 axial; C19 on C18 equatorial | 4.9 |
| 3 | O1-C2-O3-H21 0°; O1-C2-C4-C5 -15°; C7-C8-N9-C10 169°; C8-N9-C10-N11 168°; C6 on C7 axial; N9 on C8 axial; C19 on C18 equatorial | 5.4 |
| 4 | O1-C2-O3-H21 -1°; O1-C2-C4-C5 -17°; C7-C8-N9-C10 -68°; C8-N9-C10-N11 11°; C6 on C7 equatorial; N9 on C8 equatorial; C19 on C18 axial | 6.2 |
| 5 | O1-C2-O3-H21 0°; O1-C2-C4-C5 -134°; C7-C8-N9-C10 175°; C8-N9-C10-N11 -15° | 11.5 |

O=C(O)[C@H]1CC[C@H]2[C@H](Nc3ncns3)NCN[C@@H]2CC1:

| conformer | shape | relative energy (kJ/mol) |
| --- | --- | --- |
| 1 | O1-C2-O3-H21 0°; O1-C2-C4-C5 -16°; C7-C8-N9-C10 -61°; C8-N9-C10-N11 152°; C6 on C7 equatorial; N9 on C8 equatorial; C19 on C18 equatorial | 0.0 |
| 2 | O1-C2-O3-H21 0°; O1-C2-C4-C5 -114°; C7-C8-N9-C10 169°; C8-N9-C10-N11 -154°; C6 on C7 equatorial; N9 on C8 equatorial; C19 on C18 equatorial | 0.6 |
| 3 | O1-C2-O3-H21 0°; O1-C2-C4-C5 -15°; C7-C8-N9-C10 172°; C8-N9-C10-N11 -154°; C6 on C7 equatorial; N9 on C8 equatorial; C19 on C18 equatorial | 2.5 |
| 4 | O1-C2-O3-H21 1°; O1-C2-C4-C5 -94°; C7-C8-N9-C10 171°; C8-N9-C10-N11 -154°; C6 on C7 equatorial; N9 on C8 equatorial; C19 on C18 equatorial | 2.5 |
| 5 | O1-C2-O3-H21 -1°; O1-C2-C4-C5 -16°; C7-C8-N9-C10 -69°; C8-N9-C10-N11 10°; C6 on C7 equatorial; N9 on C8 equatorial; C19 on C18 equatorial | 6.5 |

O=C(O)[C@H]1CC[C@H]2[C@@H](Nc3ncns3)NCN[C@H]2CC1:

| conformer | shape | relative energy (kJ/mol) |
| --- | --- | --- |
| 1 | O1-C2-O3-H21 -1°; O1-C2-C4-C5 -22°; C7-C8-N9-C10 -72°; C8-N9-C10-N11 161°; C6 on C7 axial; N9 on C8 equatorial; C19 on C18 equatorial | 0.0 |
| 2 | O1-C2-O3-H21 1°; O1-C2-C4-C5 -99°; C7-C8-N9-C10 -66°; C8-N9-C10-N11 15°; C6 on C7 axial; N9 on C8 equatorial; C19 on C18 equatorial | 0.0 |
| 3 | O1-C2-O3-H21 -1°; O1-C2-C4-C5 -20°; C7-C8-N9-C10 -155°; C8-N9-C10-N11 -161°; C6 on C7 axial; N9 on C8 equatorial; C19 on C18 equatorial | 2.0 |
| 4 | O1-C2-O3-H21 0°; O1-C2-C4-C5 118°; C7-C8-N9-C10 -67°; C8-N9-C10-N11 -16°; C6 on C7 axial; N9 on C8 equatorial; C19 on C18 equatorial | 2.6 |
| 5 | O1-C2-O3-H21 0°; O1-C2-C4-C5 113°; C7-C8-N9-C10 -67°; C8-N9-C10-N11 14°; C6 on C7 axial; N9 on C8 equatorial; C19 on C18 equatorial | 4.5 |

C=C[C@H]1CC[C@H](CCO)[C@@H]([C@H](C)[C@H](Br)C(=O)S(C)(=O)=O)C1:

| conformer | shape | relative energy (kJ/mol) |
| --- | --- | --- |
| 1 | C1-C2-C3-C4 121°; C5-C6-C7-C8 57°; C6-C7-C8-O9 169°; C7-C8-O9-H35 65°; C6-C10-C11-C12 -175°; C2 on C3 equatorial; C7 on C6 equatorial; C11 on C10 equatorial | 0.0 |
| 2 | C1-C2-C3-C4 -1°; C5-C6-C7-C8 52°; C6-C7-C8-O9 -84°; C7-C8-O9-H35 -177°; C6-C10-C11-C12 -155°; C2 on C3 equatorial; C7 on C6 equatorial; C11 on C10 equatorial | 8.9 |
| 3 | C1-C2-C3-C4 -121°; C5-C6-C7-C8 57°; C6-C7-C8-O9 55°; C7-C8-O9-H35 57°; C6-C10-C11-C12 -157°; C2 on C3 equatorial; C7 on C6 equatorial; C11 on C10 equatorial | 9.5 |
| 4 | C1-C2-C3-C4 -122°; C5-C6-C7-C8 169°; C6-C7-C8-O9 -55°; C7-C8-O9-H35 -66°; C6-C10-C11-C12 51° | 19.7 |
| 5 | C1-C2-C3-C4 -2°; C5-C6-C7-C8 56°; C6-C7-C8-O9 -86°; C7-C8-O9-H35 -179°; C6-C10-C11-C12 -152°; C2 on C3 equatorial; C7 on C6 equatorial; C11 on C10 equatorial | 19.9 |

C=C[C@H]1CC[C@@H](CCO)[C@H]([C@H](C)[C@H](Br)C(=O)S(C)(=O)=O)C1:

| conformer | shape | relative energy (kJ/mol) |
| --- | --- | --- |
| 1 | C1-C2-C3-C4 -136°; C5-C6-C7-C8 -129°; C6-C7-C8-O9 -175°; C7-C8-O9-H35 71°; C6-C10-C11-C12 -89°; C2 on C3 axial; C7 on C6 equatorial; C11 on C10 equatorial; hydrogen bond O9-H···O19 2.12 Å | 0.0 |
| 2 | C1-C2-C3-C4 119°; C5-C6-C7-C8 -177°; C6-C7-C8-O9 56°; C7-C8-O9-H35 -91°; C6-C10-C11-C12 -171°; C2 on C3 equatorial; C7 on C6 axial; C11 on C10 axial; hydrogen bond O9-H···O16 2.04 Å | 11.7 |
| 3 | C1-C2-C3-C4 118°; C5-C6-C7-C8 -51°; C6-C7-C8-O9 -53°; C7-C8-O9-H35 -178°; C6-C10-C11-C12 -153°; C2 on C3 equatorial; C7 on C6 axial; C11 on C10 axial | 11.9 |
| 4 | C1-C2-C3-C4 117°; C5-C6-C7-C8 -82°; C6-C7-C8-O9 -64°; C7-C8-O9-H35 -68°; C6-C10-C11-C12 -74° | 14.8 |
| 5 | C1-C2-C3-C4 -123°; C5-C6-C7-C8 -159°; C6-C7-C8-O9 63°; C7-C8-O9-H35 -178°; C6-C10-C11-C12 -62°; C2 on C3 equatorial; C7 on C6 axial; C11 on C10 axial | 16.0 |

C=C[C@H]1CC[C@@H](CCO)[C@H]([C@H](C)[C@@H](Br)C(=O)S(C)(=O)=O)C1:

| conformer | shape | relative energy (kJ/mol) |
| --- | --- | --- |
| 1 | C1-C2-C3-C4 -136°; C5-C6-C7-C8 66°; C6-C7-C8-O9 -178°; C7-C8-O9-H35 62°; C6-C10-C11-C12 -56°; C2 on C3 axial; C7 on C6 equatorial; C11 on C10 equatorial | 0.0 |
| 2 | C1-C2-C3-C4 120°; C5-C6-C7-C8 -122°; C6-C7-C8-O9 62°; C7-C8-O9-H35 -176°; C6-C10-C11-C12 -94°; C2 on C3 axial; C7 on C6 equatorial; C11 on C10 equatorial | 1.8 |
| 3 | C1-C2-C3-C4 119°; C5-C6-C7-C8 -55°; C6-C7-C8-O9 -56°; C7-C8-O9-H35 -177°; C6-C10-C11-C12 -87°; C2 on C3 axial; C7 on C6 equatorial; C11 on C10 equatorial | 4.2 |
| 4 | C1-C2-C3-C4 119°; C5-C6-C7-C8 -69°; C6-C7-C8-O9 -178°; C7-C8-O9-H35 61°; C6-C10-C11-C12 179°; C2 on C3 equatorial; C7 on C6 axial; C11 on C10 axial | 9.6 |